Conformers, computed (isolated molecules, atoms numbered as in the SMILES, hydrogens last, ±0.004 eV)

**c1c[nH]c(NC[C@]23CCCNCC[C@@H]2[C@H]2CCC[C@@H]2C3)c1**

| conformer | shape | relative energy (eV) |
| --- | --- | --- |
| 1 | N3-C4-N5-C6 -54°; C4-N5-C6-C7 173°; N5-C6-C7-C8 -54° | 0.000 |
| 2 | N3-C4-N5-C6 44°; C4-N5-C6-C7 -150°; N5-C6-C7-C8 179° | 0.013 |
| 3 | N3-C4-N5-C6 171°; C4-N5-C6-C7 -177°; N5-C6-C7-C8 -61° | 0.021 |
| 4 | N3-C4-N5-C6 175°; C4-N5-C6-C7 -164°; N5-C6-C7-C8 -173° | 0.043 |

**C[C@H]1[C@H](/C=N/[C@]23CCCc4cc(O)ncc4[C@@H]2CCS3)[C@@]1(N)NN**

| conformer | shape | relative energy (eV) |
| --- | --- | --- |
| 1 | C2-C3-C4-N5 -26°; C4-N5-C6-C7 -115°; C11-C12-O13-H38 179°; C3-C21-N22-H45 -146°; C3-C21-N23-N24 -90°; hydrogen bond N22-H···N5 2.15 Å | 0.000 |
| 2 | C2-C3-C4-N5 -30°; C4-N5-C6-C7 -134°; C11-C12-O13-H38 -179°; C3-C21-N22-H45 78°; C3-C21-N23-N24 -90° | 0.032 |
| 3 | C2-C3-C4-N5 -23°; C4-N5-C6-C7 -113°; C11-C12-O13-H38 179°; C3-C21-N22-H45 -25°; C3-C21-N23-N24 -79°; hydrogen bond N22-H···N5 2.16 Å | 0.099 |
| 4 | C2-C3-C4-N5 141°; C4-N5-C6-C7 -132°; C11-C12-O13-H38 180°; C3-C21-N22-H45 -149°; C3-C21-N23-N24 141° | 0.156 |
| 5 | C2-C3-C4-N5 23°; C4-N5-C6-C7 -128°; C11-C12-O13-H38 180°; C3-C21-N22-H45 -144°; C3-C21-N23-N24 157° | 0.175 |

**C[C@H]1[C@@H](/C=N/[C@]23CCCc4cc(O)ncc4[C@H]2CCS3)[C@@]1(N)NN**

| conformer | shape | relative energy (eV) |
| --- | --- | --- |
| 1 | C2-C3-C4-N5 -170°; C4-N5-C6-C7 -138°; C11-C12-O13-H38 180°; C3-C21-N22-H45 -123°; C3-C21-N23-N24 -91° | 0.000 |
| 2 | C2-C3-C4-N5 -151°; C4-N5-C6-C7 -124°; C11-C12-O13-H38 -180°; C3-C21-N22-H45 94°; C3-C21-N23-N24 143° | 0.034 |
| 3 | C2-C3-C4-N5 -151°; C4-N5-C6-C7 -146°; C11-C12-O13-H38 -180°; C3-C21-N22-H45 -126°; C3-C21-N23-N24 -88° | 0.071 |
| 4 | C2-C3-C4-N5 -145°; C4-N5-C6-C7 -131°; C11-C12-O13-H38 -180°; C3-C21-N22-H45 58°; C3-C21-N23-N24 -85° | 0.100 |
| 5 | C2-C3-C4-N5 -153°; C4-N5-C6-C7 -130°; C11-C12-O13-H38 -179°; C3-C21-N22-H45 -148°; C3-C21-N23-N24 142° | 0.147 |

**C[C@H]1[C@@H](/C=N/[C@]23CCCc4cc(O)ncc4[C@@H]2CCS3)[C@]1(N)NN**

| conformer | shape | relative energy (eV) |
| --- | --- | --- |
| 1 | C2-C3-C4-N5 -175°; C4-N5-C6-C7 -145°; C11-C12-O13-H38 -180°; C3-C21-N22-H45 162°; C3-C21-N23-N24 67° | 0.000 |
| 2 | C2-C3-C4-N5 58°; C4-N5-C6-C7 -107°; C11-C12-O13-H38 179°; C3-C21-N22-H45 17°; C3-C21-N23-N24 -158°; hydrogen bond N22-H···N5 2.06 Å | 0.032 |
| 3 | C2-C3-C4-N5 -154°; C4-N5-C6-C7 -143°; C11-C12-O13-H38 179°; C3-C21-N22-H45 149°; C3-C21-N23-N24 80° | 0.034 |
| 4 | C2-C3-C4-N5 -172°; C4-N5-C6-C7 -148°; C11-C12-O13-H38 178°; C3-C21-N22-H45 155°; C3-C21-N23-N24 -161° | 0.082 |
| 5 | C2-C3-C4-N5 -175°; C4-N5-C6-C7 -147°; C11-C12-O13-H38 179°; C3-C21-N22-H45 148°; C3-C21-N23-N24 -159° | 0.093 |

**CC(=O)n1nnc2nccc(/C=N\O)c21**

| conformer | shape | relative energy (eV) |
| --- | --- | --- |
| 1 | C1-C2-N4-N5 24°; C10-C11-C12-N13 -127°; C12-N13-O14-H22 177° | 0.000 |
| 2 | C1-C2-N4-N5 -7°; C10-C11-C12-N13 46°; C12-N13-O14-H22 176° | 0.009 |

**CP(C)[C@H]1C[C@H]2C[C@]21C(F)F**

| conformer | shape | relative energy (eV) |
| --- | --- | --- |
| 1 | C1-P2-C4-C5 176°; C7-C8-C9-F10 81° | 0.000 |
| 2 | C1-P2-C4-C5 79°; C7-C8-C9-F10 -36° | 0.004 |
| 3 | C1-P2-C4-C5 63°; C7-C8-C9-F10 -32° | 0.072 |
| 4 | C1-P2-C4-C5 174°; C7-C8-C9-F10 79° | 0.085 |
| 5 | C1-P2-C4-C5 60°; C7-C8-C9-F10 -153° | 0.102 |